Computed forces (eV/Å, ±0.009) and positions (Å), distorted molecules. Atoms in the order of the SMILES, hydrogens last

CC(=O)Cc1cc([N+](=O)[O-])n[nH]1

Energy above the relaxed shape: 3.924 eV

atom Fx Fy Fz x y z
C1 -0.964 2.078 0.063 2.126 -1.790 -2.138
C2 3.641 1.723 -2.851 0.825 -1.426 -1.335
O3 -3.324 -3.602 1.584 0.080 -2.263 -1.045
C4 1.370 2.289 2.475 0.576 0.004 -1.111
C5 2.054 -2.477 0.397 -0.391 0.360 0.011
C6 4.296 11.112 1.055 -0.457 1.248 0.976
C7 1.171 -7.569 -6.891 -1.476 1.209 1.921
N8 -9.181 -9.431 0.546 -1.800 2.021 2.934
O9 0.243 -0.018 0.025 -2.820 1.610 3.555
O10 7.184 11.412 2.329 -1.278 2.953 3.153
N11 0.480 2.011 3.680 -2.057 -0.082 1.480
N12 -3.934 -3.035 -2.067 -1.186 -0.515 0.604
H13 -0.395 -0.175 -0.493 3.011 -1.663 -1.486
H14 0.380 -0.144 -0.205 1.962 -2.805 -2.465
H15 0.193 -1.318 1.164 2.176 -1.034 -3.005
H16 -0.064 0.054 -1.739 0.166 0.557 -1.910
H17 -1.577 -0.111 0.046 1.624 0.436 -0.940
H18 -1.394 -2.204 0.682 0.208 2.240 0.845
H19 -0.179 -0.596 0.199 -1.457 -1.344 0.106

N[C@@H]1C=CCC[C@@H]1c1ccc(Cl)cc1

Energy above the relaxed shape: 4.439 eV

atom Fx Fy Fz x y z
N1 -0.388 5.103 0.192 -1.650 -0.588 1.458
C2 -0.788 2.298 -0.164 -1.616 0.143 0.186
C3 -4.015 1.917 2.430 -2.722 -0.404 -0.697
C4 2.482 1.535 3.094 -2.561 -1.124 -1.775
C5 3.398 -1.957 -8.069 -1.233 -1.449 -2.093
C6 -3.237 4.089 -1.172 -0.033 -1.272 -1.197
C7 -2.695 0.133 -5.633 -0.246 0.120 -0.515
C8 3.008 -1.581 3.140 0.838 0.549 0.246
C9 0.167 6.311 -0.708 1.066 1.850 0.504
C10 1.624 -6.093 1.459 2.029 2.481 1.269
C11 -2.812 8.835 -1.950 2.938 1.399 1.963
Cl12 1.756 0.225 1.267 4.154 2.093 2.851
C13 -0.065 -5.674 -0.727 2.721 0.160 1.761
C14 -0.352 1.982 -0.299 1.674 -0.335 0.941
H15 -0.066 -0.654 0.286 -0.883 -0.213 2.006
H16 0.560 -3.754 -0.402 -1.571 -1.504 1.254
H17 -0.027 -3.042 0.601 -1.786 1.361 0.267
H18 3.127 -0.332 -0.472 -3.880 -0.175 -0.382
H19 -3.350 -1.456 -2.505 -3.316 -1.441 -2.320
H20 -0.444 -0.296 2.642 -0.988 -0.941 -3.219
H21 -0.085 0.836 1.620 -1.193 -2.467 -2.656
H22 0.339 -3.196 3.353 -0.253 -1.978 -0.535
H23 1.689 -0.289 -0.655 0.846 -1.371 -1.735
H24 0.710 -2.353 2.388 -0.437 0.976 -1.471
H25 -0.395 -0.981 0.068 0.534 2.652 -0.053
H26 0.029 0.718 0.075 2.209 3.517 1.364
H27 -0.471 -0.537 0.071 3.493 -0.482 2.174
H28 0.297 -1.789 0.071 1.438 -1.340 0.823

O=[N+]([O-])c1ccc([C@@H]2O[C@H]2C2CC2)cc1

Energy above the relaxed shape: 4.070 eV

atom Fx Fy Fz x y z
O1 -1.174 4.581 0.168 -1.249 -0.889 -5.320
N2 0.942 -2.403 -0.357 -1.423 0.257 -4.683
O3 0.889 -4.027 0.907 -1.729 1.428 -5.104
C4 -0.811 5.575 -1.193 -1.105 -0.022 -3.213
C5 -0.803 1.692 0.084 -0.730 -1.256 -2.798
C6 0.544 -2.536 -2.658 -0.492 -1.363 -1.433
C7 1.387 0.225 5.967 -0.535 -0.279 -0.724
C8 -1.175 -0.160 -0.619 -0.056 -0.408 0.758
O9 0.650 -0.529 0.031 -0.577 0.590 1.680
C10 0.903 0.042 -1.570 0.838 0.518 1.489
C11 -1.918 -0.858 2.039 1.715 0.022 2.619
C12 1.763 -1.956 -0.131 1.425 0.669 4.005
C13 1.638 4.717 -1.556 0.917 -0.853 3.732
C14 1.049 6.237 6.892 -0.933 0.924 -1.176
C15 0.059 -9.275 -5.220 -1.146 1.333 -2.359
H16 0.042 -1.363 -0.935 -0.631 -2.018 -3.492
H17 0.297 -0.988 0.796 -0.139 -2.290 -1.090
H18 0.077 0.876 -0.103 -0.122 -1.457 1.123
H19 -0.448 -0.672 0.947 1.255 1.343 0.842
H20 -0.898 0.860 0.135 2.719 -0.401 2.384
H21 1.301 -0.144 0.024 0.537 1.336 4.059
H22 -2.987 -0.162 -1.319 2.431 0.813 4.657
H23 0.390 -1.350 0.515 1.477 -1.561 4.248
H24 -0.257 -0.591 0.152 -0.142 -0.833 3.582
H25 -0.275 -2.214 -1.076 -0.867 1.830 -0.400
H26 -1.190 4.421 -1.922 -1.398 2.099 -2.907